# Effects of one substituent, calculated (isolated molecules)

## Length of the C-C bond

substituent: molecule, length of the C-C bond (Å)
- H: CC(=O)NC(=O)C=O, 1.527
- carboxy: CC(=O)NC(=O)C(=O)C(=O)O, 1.528
- methoxymethyl: COCC(=O)C(=O)NC(C)=O, 1.539
- cyclobutyl: CC(=O)NC(=O)C(=O)C1CCC1, 1.543
- isopropenyl: C=C(C)C(=O)C(=O)NC(C)=O, 1.550
- 4-aminophenyl: CC(=O)NC(=O)C(=O)c1ccc(N)cc1, 1.550

## Length of the C:C bond

substituent: molecule, length of the C:C bond (Å)
- acetamido: CC(=O)Nc1nc(C(C)C)co1, 1.346
- hydroxymethyl: CC(C)c1coc(CO)n1, 1.349
- isopropyl: CC(C)c1coc(C(C)C)n1, 1.349
- benzyl: CC(C)c1coc(Cc2ccccc2)n1, 1.351
- methylsulfonyl: CC(C)c1coc(S(C)(=O)=O)n1, 1.353
- cyano: CC(C)c1coc(C#N)n1, 1.354
- methoxycarbonyl: COC(=O)c1nc(C(C)C)co1, 1.355
- carbamoyl: CC(C)c1coc(C(N)=O)n1, 1.356

## Length of the C=O bond

substituent: molecule, length of the C=O bond (Å)
- 2-furyl: CCC(=O)Cc1ccco1, 1.209
- fluoro: CCC(=O)CF, 1.210
- methoxy: CCC(=O)COC, 1.211
- mercapto: CCC(=O)CS, 1.211
- methyl: CCC(=O)CC, 1.211
- ethyl: CCCC(=O)CC, 1.211
- benzyl: CCC(=O)CCc1ccccc1, 1.213
- carbamoyl: CCC(=O)CC(N)=O, 1.214